**Electron affinities of radicals (calculated, gas phase, 298.15 K, ±2 kJ/mol)**

radical,anion,electron affinity (kJ/mol)
[CH2]C(=O)N1CC1c1cccs1,[CH2-]C(=O)N1CC1c1cccs1,208